Computed forces (±0.009 eV/Å), one bond to hydrogen stretched or pressed. Atoms in the order of the SMILES, hydrogens last

molecule	bond	relaxed length (Å)	length (Å)	force on H, away from its neighbour (eV/Å)	energy above the relaxed shape (eV)
N[C@](O)(Cc1ccccc1)c1ccco1	C14–H28	1.07	0.94	6.95	0.39
CC(C)C[C@H](N=O)c1ccccc1	C3–H19	1.09	1.20	-2.62	0.16
N#C[C@H](Cc1ccc(Cl)cc1)[C@H]1CO1	C12–H22	1.09	1.20	-2.70	0.16